**Heats of reaction, calculated (isolated molecules, 298.15 K, from a machine-learned potential, ±0.8 kcal/mol)**

| reaction | type | heat of reaction (kcal/mol) |
| --- | --- | --- |
| CC(C)c1cc(C=O)nc(N(C)C)c1 + OO ⇌ CC(C)c1cc(C(=O)O)nc(N(C)C)c1 + O | oxidation of the C(=O)-H group with hydrogen peroxide | -88.4 |
| CC(C)c1cc(C=O)nc(N(C)C)c1 + ClCl ⇌ CC(C)c1cc(N(C)C)nc(C=O)c1Cl + Cl | chlorination of the aromatic ring | -23.8 |
| CC(C)c1cc(CO)cc(Cl)n1 + O[N+](=O)[O-] ⇌ CC(C)c1cc(CO)c([N+](=O)[O-])c(Cl)n1 + O | nitration of the aromatic ring with nitric acid | -23.3 |
| CC(C)c1cc(CO)cc(Cl)n1 + O[N+](=O)[O-] ⇌ CC(C)c1nc(Cl)cc(CO)c1[N+](=O)[O-] + O | nitration of the aromatic ring with nitric acid | -25.7 |
| CC(C)c1cc(Cl)cc(C(=O)O)n1 + ClCl ⇌ CC(C)c1nc(C(=O)O)cc(Cl)c1Cl + Cl | chlorination of the aromatic ring | -25.7 |
| CC(C)c1cc(Cl)nc(C(C)(C)C)c1 + ClCl ⇌ CC(CCl)c1cc(Cl)nc(C(C)(C)C)c1 + Cl | chlorination of a saturated carbon | -28.0 |
| CC(C)c1cc(Cl)nc(C(C)(C)C)c1 + C ⇌ CC + CC(C)c1cc(Cl)nc(C(C)C)c1 | exchange of groups with methane | 4.4 |
| CC(C)c1cc(N)cc(F)n1 + ClCl ⇌ CC(C)c1cc(N)c(Cl)c(F)n1 + Cl | chlorination of the aromatic ring | -27.5 |
| CC(C)c1cc(N)cc(F)n1 + ClCl ⇌ CC(C)(Cl)c1cc(N)cc(F)n1 + Cl | chlorination of a saturated carbon | -31.6 |
| CC(C)c1cc(N)nc(Cl)c1 + ClCl ⇌ CC(C)c1cc(N)nc(Cl)c1Cl + Cl | chlorination of the aromatic ring | -26.1 |
| CC(C)c1cc(N)nc(Cl)c1 + O[N+](=O)[O-] ⇌ CC(C)c1cc(N)nc(Cl)c1[N+](=O)[O-] + O | nitration of the aromatic ring with nitric acid | -22.8 |
| CC(C)c1cc(O)nc(CO)c1 ⇌ CC(C)c1cc(O)nc(C=O)c1 + [H][H] | loss of hydrogen from the alcohol | 16.6 |
| CC(C)c1cc(O)nc(CO)c1 + C ⇌ CC + CCc1cc(O)nc(CO)c1 | exchange of groups with methane | 3.9 |
| CC(C)c1cc(S(C)(=O)=O)cc(C(N)=O)n1 + ClCl ⇌ CC(C)(Cl)c1cc(S(C)(=O)=O)cc(C(N)=O)n1 + Cl | chlorination of a saturated carbon | -30.3 |
| CC(C)c1cc(S(C)(=O)=O)cc(C(N)=O)n1 + ClCl ⇌ CC(C)c1cc(S(C)(=O)=O)c(Cl)c(C(N)=O)n1 + Cl | chlorination of the aromatic ring | -19.3 |